Bond strengths of OCCC1CCCO1 (computed, gas phase, 298.15 K, ±0.02 eV)

| bond | radicals formed | bond dissociation enthalpy (eV) |
| --- | --- | --- |
| C-C | [CH2]CO + [CH]1CCCO1 | 3.814 |
| C-C | [CH2]O + [CH2]C1CCCO1 | 3.909 |
| C-H | OCC[C]1CCCO1 + hydrogen atom, [H] | 4.048 |
| C-H | O[CH]CC1CCCO1 + hydrogen atom, [H] | 4.055 |
| C-H | OCCC1CC[CH]O1 + hydrogen atom, [H] | 4.078 |
| C-O | hydroxyl radical, [OH] + [CH2]CC1CCCO1 | 4.184 |
| C-H | OCCC1C[CH]CO1 + hydrogen atom, [H] | 4.249 |
| C-H | OCCC1[CH]CCO1 + hydrogen atom, [H] | 4.266 |
| C-H | OC[CH]C1CCCO1 + hydrogen atom, [H] | 4.370 |
| O-H | [O]CCC1CCCO1 + hydrogen atom, [H] | 4.624 |